Relaxed molecules, calculated positions (Å). Atoms in the order of the SMILES, hydrogens last

CC(C)c1ccc(Cl)o1

Bonds of each atom but hydrogen, with their lengths:
C1: C2 1.528, H10 1.088, H11 1.090, H12 1.090
C2: C1 1.528, C3 1.529, C4 1.488, H13 1.092
C3: C2 1.529, H14 1.088, H15 1.090, H16 1.089
C4: C2 1.488, C5 1.356, O9 1.373
C5: C4 1.356, C6 1.436, H17 1.075
C6: C5 1.436, C7 1.352, H18 1.073
C7: C6 1.352, Cl8 1.696, O9 1.353
Cl8: C7 1.696
O9: C4 1.373, C7 1.353

Angles: C1–C2–C3 111°, C1–C2–C4 111°, C3–C2–C4 111°, C2–C4–C5 134°, C2–C4–O9 116°, C5–C4–O9 110°, C4–C5–C6 107°, C5–C6–C7 105°, C6–C7–Cl8 132°, C6–C7–O9 112°, Cl8–C7–O9 116°, C4–O9–C7 106°

atom,x (Å),y (Å),z (Å)
C1,-1.329,-1.543,-0.366
C2,-0.192,-0.654,-0.867
C3,-0.694,0.333,-1.921
C4,0.470,0.055,0.261
C5,1.730,0.056,0.763
C6,1.740,0.967,1.873
C7,0.477,1.443,1.947
Cl8,-0.255,2.552,3.001
O9,-0.317,0.914,0.988
H10,-0.972,-2.264,0.367
H11,-1.779,-2.087,-1.197
H12,-2.104,-0.936,0.101
H13,0.580,-1.285,-1.313
H14,-1.138,-0.199,-2.760
H15,-1.453,0.987,-1.492
H16,0.118,0.955,-2.295
H17,2.556,-0.523,0.390
H18,2.557,1.229,2.518

C=CC[SiH2]CC(F)F

Bonds of each atom but hydrogen, with their lengths:
C1: C2 1.335, H9 1.083, H10 1.080
C2: C1 1.335, C3 1.495, H11 1.085
C3: C2 1.495, Si4 1.875, H12 1.091, H13 1.093
Si4: C3 1.875, C5 1.885, H14 1.479, H15 1.476
C5: Si4 1.885, C6 1.501, H16 1.092, H17 1.092
C6: C5 1.501, F7 1.361, F8 1.366, H18 1.090
F7: C6 1.361
F8: C6 1.366

Angles: C1–C2–C3 125°, C2–C3–Si4 111°, C3–Si4–C5 112°, Si4–C5–C6 116°, C5–C6–F7 111°, C5–C6–F8 110°, F7–C6–F8 107°

atom,x (Å),y (Å),z (Å)
C1,2.173,1.207,-0.122
C2,1.976,-0.050,-0.525
C3,0.789,-0.521,-1.302
Si4,-0.438,-1.404,-0.192
C5,-1.112,-0.259,1.145
C6,-1.987,0.865,0.672
F7,-3.053,0.383,-0.024
F8,-1.299,1.680,-0.182
H9,1.469,1.991,-0.371
H10,3.043,1.478,0.458
H11,2.703,-0.807,-0.248
H12,0.280,0.319,-1.777
H13,1.093,-1.216,-2.089
H14,0.251,-2.502,0.520
H15,-1.545,-1.975,-0.983
H16,-0.272,0.171,1.694
H17,-1.688,-0.855,1.856
H18,-2.380,1.496,1.469

C=C(C)/C=C/C=C/C=C/CF

Bonds of each atom but hydrogen, with their lengths:
C1: C2 1.344, H12 1.081, H13 1.081
C2: C1 1.344, C3 1.501, C4 1.454
C3: C2 1.501, H14 1.090, H15 1.091, H16 1.087
C4: C2 1.454, C5 1.349, H17 1.086
C5: C4 1.349, C6 1.443, H18 1.084
C6: C5 1.443, C7 1.348, H19 1.086
C7: C6 1.348, C8 1.446, H20 1.085
C8: C7 1.446, C9 1.341, H21 1.086
C9: C8 1.341, C10 1.486, H22 1.084
C10: C9 1.486, F11 1.395, H23 1.089, H24 1.089
F11: C10 1.395

Angles: C1–C2–C3 121°, C1–C2–C4 120°, C3–C2–C4 119°, C2–C4–C5 125°, C4–C5–C6 123°, C5–C6–C7 124°, C6–C7–C8 123°, C7–C8–C9 124°, C8–C9–C10 123°, C9–C10–F11 110°

atom,x (Å),y (Å),z (Å)
C1,-0.094,4.320,-1.693
C2,0.196,3.010,-1.764
C3,0.867,2.420,-2.970
C4,-0.140,2.134,-0.653
C5,0.107,0.809,-0.606
C6,-0.247,-0.022,0.519
C7,0.009,-1.344,0.585
C8,-0.353,-2.168,1.717
C9,-0.084,-3.479,1.808
C10,-0.437,-4.296,2.998
F11,-1.286,-5.339,2.629
H12,-0.577,4.737,-0.820
H13,0.145,4.993,-2.505
H14,1.819,1.962,-2.701
H15,0.246,1.643,-3.419
H16,1.053,3.186,-3.719
H17,-0.629,2.600,0.198
H18,0.595,0.321,-1.442
H19,-0.745,0.461,1.354
H20,0.513,-1.830,-0.244
H21,-0.869,-1.678,2.537
H22,0.422,-3.988,0.995
H23,-0.953,-3.695,3.746
H24,0.443,-4.755,3.447

N#CCCC(=O)SCC(F)F

Bonds of each atom but hydrogen, with their lengths:
N1: C2 1.157
C2: N1 1.157, C3 1.461
C3: C2 1.461, C4 1.526, H12 1.089, H13 1.088
C4: C3 1.526, C5 1.512, H14 1.091, H15 1.091
C5: C4 1.512, O6 1.207, S7 1.773
O6: C5 1.207
S7: C5 1.773, C8 1.798
C8: S7 1.798, C9 1.509, H16 1.088, H17 1.087
C9: C8 1.509, F10 1.358, F11 1.356, H18 1.088
F10: C9 1.358
F11: C9 1.356

Angles: N1–C2–C3 179°, C2–C3–C4 111°, C3–C4–C5 111°, C4–C5–O6 124°, C4–C5–S7 113°, O6–C5–S7 123°, C5–S7–C8 99°, S7–C8–C9 112°, C8–C9–F10 108°, C8–C9–F11 110°, F10–C9–F11 107°

atom,x (Å),y (Å),z (Å)
N1,0.078,-3.341,-3.783
C2,-0.101,-2.379,-3.166
C3,-0.305,-1.178,-2.359
C4,0.497,-1.253,-1.063
C5,0.283,-0.013,-0.225
O6,-0.355,0.942,-0.597
S7,1.063,-0.098,1.365
C8,0.628,1.541,1.964
C9,-0.780,1.602,2.502
F10,-1.032,2.874,2.905
F11,-0.897,0.807,3.594
H12,-0.009,-0.305,-2.939
H13,-1.366,-1.071,-2.144
H14,1.564,-1.348,-1.271
H15,0.214,-2.129,-0.478
H16,1.323,1.786,2.765
H17,0.733,2.252,1.148
H18,-1.538,1.312,1.778

COCC(=O)OC(=O)COC(F)(F)F

Bonds of each atom but hydrogen, with their lengths:
C1: O2 1.417, H15 1.085, H16 1.093, H17 1.092
O2: C1 1.417, C3 1.402
C3: O2 1.402, C4 1.513, H18 1.094, H19 1.091
C4: C3 1.513, O5 1.187, O6 1.388
O5: C4 1.187
O6: C4 1.388, C7 1.369
C7: O6 1.369, O8 1.191, C9 1.508
O8: C7 1.191
C9: C7 1.508, O10 1.417, H20 1.087, H21 1.089
O10: C9 1.417, C11 1.342
C11: O10 1.342, F12 1.338, F13 1.336, F14 1.316
F12: C11 1.338
F13: C11 1.336
F14: C11 1.316

Angles: C1–O2–C3 112°, O2–C3–C4 110°, C3–C4–O5 125°, C3–C4–O6 115°, O5–C4–O6 120°, C4–O6–C7 118°, O6–C7–O8 124°, O6–C7–C9 108°, O8–C7–C9 127°, C7–C9–O10 111°, C9–O10–C11 115°, O10–C11–F12 112°, O10–C11–F13 113°, O10–C11–F14 108°, F12–C11–F13 106°, F12–C11–F14 109°, F13–C11–F14 109°

atom,x (Å),y (Å),z (Å)
C1,0.883,0.769,2.007
O2,-0.295,0.139,1.535
C3,-0.356,-1.206,1.927
C4,-1.327,-1.952,1.039
O5,-1.979,-2.883,1.380
O6,-1.485,-1.427,-0.236
C7,-0.377,-0.951,-0.883
O8,0.727,-1.370,-0.727
C9,-0.820,0.115,-1.854
O10,0.246,0.523,-2.693
C11,0.876,1.645,-2.312
F12,0.080,2.718,-2.389
F13,1.312,1.589,-1.050
F14,1.905,1.830,-3.111
H15,0.843,1.803,1.681
H16,0.934,0.733,3.098
H17,1.767,0.287,1.584
H18,0.618,-1.694,1.831
H19,-0.710,-1.319,2.953
H20,-1.599,-0.292,-2.493
H21,-1.239,0.945,-1.287

C[S@](=O)/C=C/C(=O)CCN

Bonds of each atom but hydrogen, with their lengths:
C1: S2 1.801, H11 1.086, H12 1.089, H13 1.087
S2: C1 1.801, O3 1.479, C4 1.770
O3: S2 1.479
C4: S2 1.770, C5 1.332, H14 1.083
C5: C4 1.332, C6 1.490, H15 1.084
C6: C5 1.490, O7 1.216, C8 1.507
O7: C6 1.216
C8: C6 1.507, C9 1.516, H16 1.094, H17 1.094
C9: C8 1.516, N10 1.460, H18 1.090, H19 1.095
N10: C9 1.460, H20 1.012, H21 1.011

Angles: C1–S2–O3 107°, C1–S2–C4 95°, O3–S2–C4 108°, S2–C4–C5 120°, C4–C5–C6 121°, C5–C6–O7 121°, C5–C6–C8 116°, O7–C6–C8 123°, C6–C8–C9 113°, C8–C9–N10 110°

atom,x (Å),y (Å),z (Å)
C1,3.204,-1.022,2.324
S2,3.098,0.520,1.400
O3,2.479,1.525,2.291
C4,1.850,-0.042,0.278
C5,0.677,0.587,0.226
C6,-0.365,0.174,-0.756
O7,-0.168,-0.729,-1.546
C8,-1.657,0.949,-0.713
C9,-2.686,0.458,-1.712
N10,-3.121,-0.890,-1.358
H11,3.960,-0.874,3.090
H12,3.503,-1.824,1.651
H13,2.234,-1.221,2.772
H14,2.104,-0.852,-0.395
H15,0.480,1.406,0.908
H16,-2.053,0.880,0.304
H17,-1.410,2.002,-0.880
H18,-3.552,1.118,-1.668
H19,-2.265,0.530,-2.720
H20,-2.382,-1.542,-1.587
H21,-3.927,-1.152,-1.909

F[C@H]1N[C@@H]1[SiH3]

Bonds of each atom but hydrogen, with their lengths:
F1: C2 1.357
C2: F1 1.357, N3 1.424, C4 1.474, H6 1.082
N3: C2 1.424, C4 1.506, H7 1.014
C4: C2 1.474, N3 1.506, Si5 1.859, H8 1.083
Si5: C4 1.859, H9 1.474, H10 1.479, H11 1.475

Angles: F1–C2–N3 115°, F1–C2–C4 119°, N3–C2–C4 63°, C2–N3–C4 60°, C2–C4–N3 57°, C2–C4–Si5 121°, N3–C4–Si5 121°

atom,x (Å),y (Å),z (Å)
F1,-1.153,-1.341,1.946
C2,-0.358,-1.032,0.891
N3,-0.983,-1.145,-0.384
C4,-0.613,0.215,0.147
Si5,0.786,1.181,-0.604
H6,0.645,-1.409,1.042
H7,-0.320,-1.468,-1.080
H8,-1.500,0.748,0.466
H9,0.369,1.789,-1.880
H10,1.884,0.224,-0.861
H11,1.243,2.238,0.317

CS[C@H]1CC[C@@H](CCO)C1=O

Bonds of each atom but hydrogen, with their lengths:
C1: S2 1.803, H12 1.086, H13 1.088, H14 1.088
S2: C1 1.803, C3 1.818
C3: S2 1.818, C4 1.528, C10 1.523, H15 1.089
C4: C3 1.528, C5 1.536, H16 1.089, H17 1.091
C5: C4 1.536, C6 1.531, H18 1.088, H19 1.090
C6: C5 1.531, C7 1.527, C10 1.527, H20 1.097
C7: C6 1.527, C8 1.521, H21 1.092, H22 1.092
C8: C7 1.521, O9 1.416, H23 1.089, H24 1.094
O9: C8 1.416, H25 0.965
C10: C3 1.523, C6 1.527, O11 1.207
O11: C10 1.207

Angles: C1–S2–C3 101°, S2–C3–C4 108°, S2–C3–C10 108°, C4–C3–C10 104°, C3–C4–C5 104°, C4–C5–C6 104°, C5–C6–C7 119°, C5–C6–C10 105°, C7–C6–C10 114°, C6–C7–C8 115°, C7–C8–O9 113°, C3–C10–C6 109°, C3–C10–O11 125°, C6–C10–O11 126°

atom,x (Å),y (Å),z (Å)
C1,2.488,0.997,1.476
S2,1.681,1.458,-0.069
C3,-0.038,1.669,0.485
C4,-0.916,1.894,-0.745
C5,-1.167,0.481,-1.292
C6,-1.348,-0.375,-0.036
C7,-1.101,-1.879,-0.129
C8,0.172,-2.288,-0.854
O9,1.352,-1.819,-0.227
C10,-0.526,0.336,1.036
O11,-0.339,-0.061,2.160
H12,2.120,0.040,1.835
H13,3.549,0.924,1.248
H14,2.329,1.767,2.228
H15,-0.076,2.457,1.235
H16,-0.456,2.560,-1.473
H17,-1.857,2.345,-0.425
H18,-2.032,0.442,-1.951
H19,-0.300,0.153,-1.865
H20,-2.377,-0.234,0.317
H21,-1.071,-2.275,0.888
H22,-1.943,-2.350,-0.641
H23,0.239,-3.375,-0.850
H24,0.139,-1.974,-1.901
H25,1.475,-0.888,-0.448